## Enthalpies of homolysis, calculated (gas phase, 298.15 K, machine-learned potential, ±0.02 eV)

### N#CC(Br)NC(=O)c1ccccc1

bond: radicals formed; enthalpy of homolysis (eV)
- C-Br: N#C[CH]NC(=O)c1ccccc1 + [Br]; 2.227
- C-N: N#C[CH]Br + [NH]C(=O)c1ccccc1; 3.658
- C-H: N#C[C](Br)NC(=O)c1ccccc1 + [H]; 3.912
- C-N: N#CC([NH])Br + O=[C]c1ccccc1; 4.194
- C-C: N#CC(Br)N[C]=O + [c]1ccccc1; 4.521
- N-H: N#CC(Br)[N]C(=O)c1ccccc1 + [H]; 4.679
- C-C: [C]#N + O=C(N[CH]Br)c1ccccc1; 4.698
- C-H: N#CC(Br)NC(=O)c1[c]cccc1 + [H]; 4.816
- C-H: N#CC(Br)NC(=O)c1cc[c]cc1 + [H]; 4.906
- C-H: N#CC(Br)NC(=O)c1c[c]ccc1 + [H]; 4.914

### O=P(O)(O)OC=CC1CCC1

- C-H: O=P(O)(O)OC=C[C]1CCC1 + [H]; 3.661
- O-P: O=[P](O)O + [O]C=CC1CCC1; 3.721
- C-H: O=P(O)(O)OC=CC1C[CH]C1 + [H]; 4.355
- C-H: O=P(O)(O)OC=CC1[CH]CC1 + [H]; 4.402
- C-O: [O]P(=O)(O)O + [CH]=CC1CCC1; 4.538
- C-C: [CH]=COP(=O)(O)O + [CH]1CCC1; 4.570
- C-H: O=P(O)(O)OC=[C]C1CCC1 + [H]; 4.829
- C-H: O=P(O)(O)O[C]=CC1CCC1 + [H]; 4.872
- O-H: [O]P(=O)(O)OC=CC1CCC1 + [H]; 4.972
- O-P: O=[P](O)OC=CC1CCC1 + [OH]; 5.333

### CC(=O)OC1CC1Br

- C-Br: CC(=O)OC1[CH]C1 + [Br]; 3.324
- C-O: C[C]=O + [O]C1CC1Br; 3.738
- C-O: CC([O])=O + BrC1[CH]C1; 4.072
- C-C: [CH3] + O=[C]OC1CC1Br; 4.105
- C-H: [CH2]C(=O)OC1CC1Br + [H]; 4.269
- C-H: CC(=O)OC1C[C]1Br + [H]; 4.576
- C-H: CC(=O)O[C]1CC1Br + [H]; 4.577
- C-H: CC(=O)OC1[CH]C1Br + [H]; 4.666

### FC(F)(F)C1CCCC(S)O1

- C-S: FC(F)(F)C1CCC[CH]O1 + [SH]; 3.181
- S-H: FC(F)(F)C1CCCC([S])O1 + [H]; 3.814
- C-H: FC(F)(F)C1CCC[C](S)O1 + [H]; 4.066
- C-H: FC(F)(F)[C]1CCCC(S)O1 + [H]; 4.194
- C-C: F[C](F)F + SC1CCC[CH]O1; 4.196
- C-H: FC(F)(F)C1CC[CH]C(S)O1 + [H]; 4.304
- C-H: FC(F)(F)C1C[CH]CC(S)O1 + [H]; 4.309
- C-H: FC(F)(F)C1[CH]CCC(S)O1 + [H]; 4.385
- C-F: [F] + F[C](F)C1CCCC(S)O1; 5.537

### O=C1NC(c2ccccc2)C1c1ccncc1

- C-H: O=C1N[C](c2ccccc2)C1c1ccncc1 + [H]; 3.731
- C-H: O=C1NC(c2ccccc2)[C]1c1ccncc1 + [H]; 3.802
- C-C: O=C1N[CH]C1c1ccncc1 + [c]1ccccc1; 4.481
- C-C: O=C1[CH]C(c2ccccc2)N1 + [c]1ccncc1; 4.504
- C-H: O=C1NC(c2ccccc2)C1c1c[c]ncc1 + [H]; 4.657
- N-H: O=C1[N]C(c2ccccc2)C1c1ccncc1 + [H]; 4.738
- C-H: O=C1NC(c2[c]cccc2)C1c1ccncc1 + [H]; 4.894
- C-H: O=C1NC(c2c[c]ccc2)C1c1ccncc1 + [H]; 4.896
- C-H: O=C1NC(c2ccccc2)C1c1[c]cncc1 + [H]; 4.897
- C-H: O=C1NC(c2cc[c]cc2)C1c1ccncc1 + [H]; 4.908

### C=COC(C=O)C=CC#CC

- C-O: C=C[O] + CC#CC=C[CH]C=O; 1.764
- C-C: C=CO[CH]C=CC#CC + [CH]=O; 2.644
- C-H: C=CO[C](C=O)C=CC#CC + [H]; 3.157
- C-H: [CH2]C#CC=CC(C=O)OC=C + [H]; 3.793
- C-H: C=COC([C]=O)C=CC#CC + [H]; 3.875
- C-C: C=CO[CH]C=O + [CH]=CC#CC; 3.887
- C-O: [CH]=C + CC#CC=CC([O])C=O; 4.348
- C-H: C=COC(C=O)C=[C]C#CC + [H]; 4.410
- C-H: C=[C]OC(C=O)C=CC#CC + [H]; 4.788
- C-H: C=COC([C]=CC#CC)C=O + [H]; 4.872
- C-H: [CH]=COC(C=O)C=CC#CC + [H]; 4.903
- C-C: [C]#CC=CC(C=O)OC=C + [CH3]; 5.377
- C-C: [CH]=CC(C=O)OC=C + [C]#CC; 6.006

### CS(=O)(=O)c1ccc(Nc2nn[nH]c2C(N)F)nn1

- C-S: [CH3] + NC(F)c1[nH]nnc1Nc1ccc([S](=O)=O)nn1; 3.188
- C-S: C[S](=O)=O + NC(F)c1[nH]nnc1Nc1cc[c]nn1; 3.379
- C-N: CS(=O)(=O)c1ccc(Nc2nn[nH]c2[CH]F)nn1 + [NH2]; 3.704
- C-H: CS(=O)(=O)c1ccc(Nc2nn[nH]c2[C](N)F)nn1 + [H]; 3.818
- N-H: CS(=O)(=O)c1ccc([N]c2nn[nH]c2C(N)F)nn1 + [H]; 3.960
- N-H: CS(=O)(=O)c1ccc(NC2=C(C(N)F)[N]N=N2)nn1 + [H]; 4.004
- C-N: CS(=O)(=O)c1cc[c]nn1 + [NH]c1nn[nH]c1C(N)F; 4.113
- C-F: CS(=O)(=O)c1ccc(Nc2nn[nH]c2[CH]N)nn1 + [F]; 4.469
- C-H: [CH2]S(=O)(=O)c1ccc(Nc2nn[nH]c2C(N)F)nn1 + [H]; 4.501
- C-N: CS(=O)(=O)c1ccc([NH])nn1 + NC(F)c1[c]nn[nH]1; 4.543
- N-H: CS(=O)(=O)c1ccc(Nc2nn[nH]c2C([NH])F)nn1 + [H]; 4.573
- C-C: CS(=O)(=O)c1ccc(Nc2[c][nH]nn2)nn1 + N[CH]F; 4.740
- C-H: CS(=O)(=O)c1c[c]c(Nc2nn[nH]c2C(N)F)nn1 + [H]; 4.880
- C-H: CS(=O)(=O)c1[c]cc(Nc2nn[nH]c2C(N)F)nn1 + [H]; 4.928

### Fc1cccnc1Cc1ccccc1

- C-H: Fc1cccnc1[CH]c1ccccc1 + [H]; 3.560
- C-C: Fc1[c]nccc1 + [CH2]c1ccccc1; 3.840
- C-C: [CH2]c1ncccc1F + [c]1ccccc1; 3.981
- C-H: Fc1cc[c]nc1Cc1ccccc1 + [H]; 4.699
- C-H: Fc1cccnc1Cc1c[c]ccc1 + [H]; 4.878
- C-H: Fc1cccnc1Cc1cc[c]cc1 + [H]; 4.893
- C-H: Fc1cccnc1Cc1[c]cccc1 + [H]; 4.899
- C-H: Fc1c[c]cnc1Cc1ccccc1 + [H]; 4.919
- C-H: Fc1[c]ccnc1Cc1ccccc1 + [H]; 4.969
- C-F: [F] + [c]1cccnc1Cc1ccccc1; 5.450